Computed geometry (isolated molecules, Å, at the energy minimum)

**C[Si](C)(C)/N=C\C=C/OC(F)(F)F, C7H12F3NOSi**

Rotational constants (GHz): 1.874, 0.222, 0.220

25
C7H12F3NOSi
C 2.83 1.64 -1.78
Si 1.63 1.04 -0.49
C 2.52 -0.08 0.71
C 0.87 2.51 0.38
N 0.39 0.16 -1.36
C -0.63 -0.47 -0.93
C -1.03 -0.62 0.47
C -2.11 -1.30 0.87
O -2.94 -1.90 -0.06
C -3.96 -2.62 0.44
F -4.65 -3.11 -0.57
F -3.53 -3.64 1.19
F -4.77 -1.89 1.20
H 3.27 0.80 -2.31
H 2.32 2.27 -2.51
H 3.64 2.22 -1.33
H 2.87 -0.98 0.21
H 3.38 0.44 1.13
H 1.88 -0.39 1.54
H 0.16 2.20 1.16
H 1.64 3.12 0.85
H 0.33 3.13 -0.33
H -1.28 -0.96 -1.65
H -0.43 -0.17 1.25
H -2.41 -1.41 1.90

**O=C(O)C[P@](C/C=N\O)NS(=O)(=O)c1nnsc1Oc1nn[nH]n1, C7H9N8O6PS2**

Rotational constants (GHz): 0.262, 0.208, 0.163

33
C7H9N8O6PS2
O 1.51 -0.87 1.41
C 1.29 0.01 2.20
O 0.79 -0.24 3.44
C 1.47 1.47 1.95
P 0.09 2.26 0.98
C -1.35 1.77 2.06
C -2.62 1.70 1.28
N -3.10 0.64 0.74
O -2.26 -0.46 0.98
N -0.17 1.11 -0.28
S 0.55 1.20 -1.72
O 1.04 2.52 -1.88
O -0.30 0.59 -2.70
C 1.92 0.11 -1.56
N 3.01 0.54 -0.86
N 3.95 -0.33 -0.74
S 3.54 -1.78 -1.48
C 2.04 -1.19 -1.99
O 1.24 -1.95 -2.78
C -0.04 -2.14 -2.42
N -0.55 -1.91 -1.20
N -1.82 -2.24 -1.29
N -1.99 -2.66 -2.52
N -0.91 -2.62 -3.29
H 0.67 -1.20 3.48
H 1.56 2.03 2.89
H 2.37 1.62 1.35
H -1.17 0.82 2.56
H -1.42 2.56 2.81
H -3.23 2.58 1.12
H -2.63 -1.15 0.42
H -0.58 0.20 -0.08
H -2.89 -2.97 -2.86

**CC(=O)Nc1ccc2ccc(S)nc2c1, C11H10N2OS**

Rotational constants (GHz): 1.625, 0.232, 0.203

25
C11H10N2OS
C 4.54 -1.05 0.91
C 3.06 -1.23 1.17
O 2.64 -1.96 2.05
N 2.26 -0.48 0.34
C 0.86 -0.36 0.32
C 0.03 -1.10 1.19
C -1.33 -0.94 1.11
C -1.92 -0.06 0.18
C -3.32 0.13 0.05
C -3.80 1.00 -0.88
C -2.86 1.70 -1.69
S -3.52 2.82 -2.88
N -1.56 1.55 -1.62
C -1.08 0.68 -0.69
C 0.32 0.51 -0.60
H 5.06 -1.92 1.29
H 4.76 -0.91 -0.14
H 4.89 -0.17 1.46
H 2.74 0.08 -0.34
H 0.47 -1.78 1.90
H -1.98 -1.51 1.77
H -3.99 -0.42 0.70
H -4.86 1.18 -1.00
H -2.33 3.17 -3.35
H 0.94 1.09 -1.27

**CN(C)CC(=O)OCC(F)(F)F, C6H10F3NO2**

Rotational constants (GHz): 2.517, 0.353, 0.352

22
C6H10F3NO2
C 0.38 1.36 2.49
N 1.35 0.61 1.71
C 2.26 1.47 0.98
C 0.77 -0.43 0.91
C -0.17 0.01 -0.21
O -0.46 1.13 -0.51
O -0.65 -1.08 -0.86
C -1.53 -0.76 -1.93
C -1.94 -2.07 -2.56
F -2.57 -2.86 -1.69
F -0.90 -2.74 -3.04
F -2.78 -1.81 -3.57
H -0.28 1.98 1.88
H 0.91 2.00 3.19
H -0.23 0.66 3.07
H 2.78 2.11 1.69
H 3.00 0.85 0.47
H 1.76 2.10 0.24
H 0.20 -1.11 1.55
H 1.55 -1.03 0.45
H -2.41 -0.24 -1.57
H -1.03 -0.15 -2.68

**COCCc1cccc(-c2cccs2)c1, C13H14OS**

Rotational constants (GHz): 0.960, 0.248, 0.211

29
C13H14OS
C 0.75 -4.91 -0.75
O 0.04 -4.14 0.19
C -0.14 -2.81 -0.25
C -0.90 -2.04 0.81
C -1.13 -0.62 0.38
C -2.29 -0.25 -0.28
C -2.47 1.06 -0.71
C -1.50 2.01 -0.48
C -0.31 1.66 0.17
C 0.73 2.67 0.40
C 0.99 3.80 -0.33
C 2.09 4.55 0.16
C 2.65 3.98 1.27
S 1.84 2.54 1.71
C -0.14 0.34 0.60
H 1.75 -4.50 -0.92
H 0.22 -4.96 -1.70
H 0.84 -5.91 -0.34
H 0.84 -2.34 -0.44
H -0.70 -2.80 -1.20
H -0.33 -2.08 1.74
H -1.85 -2.54 0.99
H -3.06 -0.99 -0.46
H -3.39 1.34 -1.22
H -1.66 3.04 -0.79
H 0.43 4.07 -1.22
H 2.45 5.46 -0.28
H 3.48 4.33 1.85
H 0.77 0.06 1.10

**C[C@H]1S[C@H](C(=O)Nc2ccncn2)C[C@H]1Cl, C10H12ClN3OS**

Rotational constants (GHz): 1.176, 0.193, 0.175

28
C10H12ClN3OS
C 4.11 1.13 -0.63
C 2.73 0.93 -0.04
S 1.87 -0.48 -0.83
C 0.97 -0.97 0.68
C -0.54 -1.14 0.55
O -1.14 -1.78 1.39
N -1.12 -0.49 -0.49
C -2.47 -0.39 -0.80
C -3.49 -0.98 -0.06
C -4.78 -0.76 -0.53
N -5.05 -0.05 -1.63
C -3.99 0.46 -2.24
N -2.71 0.33 -1.90
C 1.26 0.13 1.72
C 2.66 0.64 1.46
Cl 3.86 -0.58 1.97
H 4.61 1.96 -0.14
H 4.71 0.23 -0.50
H 4.03 1.35 -1.69
H 2.13 1.83 -0.20
H 1.36 -1.92 1.03
H -0.50 -0.03 -1.15
H -3.29 -1.56 0.82
H -5.62 -1.19 -0.01
H -4.18 1.05 -3.13
H 1.13 -0.25 2.73
H 0.56 0.96 1.57
H 2.89 1.54 2.03